Calculated bonds broken and formed (gas phase, 298.15 K, bond dissociation enthalpies in kJ/mol, from a machine-learned potential, ±2 kJ/mol)

CC(C)c1cc([N+](=O)[O-])on1 + hydrogen chloride, Cl -> chloromethane, CCl + CCc1cc([N+](=O)[O-])on1: ΔH 38 kJ/mol
  broken: C-C in CC(C)c1cc([N+](=O)[O-])on1 334, Cl-H in hydrogen chloride, Cl 431
  formed: C-Cl in chloromethane, CCl 350, C-H in CCc1cc([N+](=O)[O-])on1 377